Computed geometry (gas phase, Å, at the energy minimum):

C=CC/C=C/CO[C@H](C=C)S(C)(=O)=O, C10H16O3S:

Rotational constants (GHz): 0.896, 0.310, 0.299

30
C10H16O3S
C -0.0684 -3.6047 3.1400
C 0.0475 -2.3115 2.8448
C -1.0721 -1.3160 2.9489
C -1.4111 -0.7361 1.6077
C -1.2514 0.5461 1.2754
C -1.5644 1.0829 -0.0809
O -0.3760 1.5771 -0.7288
C 0.5339 0.5857 -1.0893
C 1.9494 1.0476 -0.9535
C 2.2844 2.2413 -0.4700
S 0.2045 0.0597 -2.7966
C 0.3805 1.5485 -3.7266
O 1.2417 -0.8576 -3.1749
O -1.1712 -0.3484 -2.8639
H 0.7665 -4.2826 3.0394
H -1.0057 -4.0165 3.4907
H 0.9970 -1.9268 2.4878
H -0.7897 -0.5065 3.6251
H -1.9484 -1.8107 3.3730
H -1.7933 -1.4293 0.8632
H -0.8544 1.2492 2.0008
H -2.0408 0.3289 -0.7074
H -2.2133 1.9540 -0.0218
H 0.3830 -0.3451 -0.5282
H 2.6986 0.3391 -1.2814
H 3.3222 2.5269 -0.3843
H 1.5292 2.9430 -0.1489
H 0.1205 1.2858 -4.7492
H -0.3083 2.2873 -3.3284
H 1.4096 1.8884 -3.6631

C=CC/C=C\CO[C@H](C=C)[N+](=O)[O-], C9H13NO3:

Rotational constants (GHz): 0.942, 0.631, 0.559

26
C9H13NO3
C -2.5734 -0.3659 0.5949
C -1.7501 -0.9583 1.4588
C -0.6008 -1.8616 1.0980
C -0.4998 -2.1383 -0.3692
C 0.4952 -1.7975 -1.1945
C 1.7501 -1.0745 -0.8157
O 1.6959 0.3121 -1.1925
C 0.9010 1.0650 -0.3705
C 0.7084 2.4239 -0.9482
C -0.4710 3.0374 -0.9237
N 1.5979 1.2393 1.0063
O 2.8130 1.2397 1.0399
O 0.8523 1.3816 1.9629
H -2.4731 -0.4999 -0.4740
H -3.3732 0.2716 0.9423
H -1.8873 -0.7862 2.5197
H -0.7323 -2.8063 1.6339
H 0.3188 -1.4249 1.4916
H -1.3526 -2.6519 -0.8003
H 0.3961 -2.0389 -2.2458
H 1.9708 -1.1555 0.2495
H 2.6008 -1.4718 -1.3620
H -0.0447 0.5935 -0.1012
H 1.5905 2.8777 -1.3804
H -1.3371 2.5630 -0.4819
H -0.5956 4.0265 -1.3380